Bond dissociation enthalpies of CCc1cc(F)ccc1C(N)=O, computed (isolated molecules, 298.15 K, ±0.5 kcal/mol)

bond	radicals formed	bond dissociation enthalpy (kcal/mol)
C-C	methyl radical ([CH3]) + [CH2]c1cc(F)ccc1C(N)=O	78.5
C-H	C[CH]c1cc(F)ccc1C(N)=O + hydrogen atom ([H])	88.2
C-N	CCc1cc(F)ccc1[C]=O + amino radical ([NH2])	96.7
C-C	ethyl radical ([CH2]C) + NC(=O)c1[c]cc(F)cc1	99.8
C-C	CCc1[c]ccc(F)c1 + N[C]=O	100.2
C-H	[CH2]Cc1cc(F)ccc1C(N)=O + hydrogen atom ([H])	101.9
N-H	CCc1cc(F)ccc1C([NH])=O + hydrogen atom ([H])	110.5
C-H	CCc1cc(F)c[c]c1C(N)=O + hydrogen atom ([H])	111.5
C-H	CCc1[c]c(F)ccc1C(N)=O + hydrogen atom ([H])	115.2
C-H	CCc1cc(F)[c]cc1C(N)=O + hydrogen atom ([H])	115.6
C-F	CCc1c[c]ccc1C(N)=O + fluorine atom ([F])	126.6